**Calculated bond dissociation enthalpies (gas phase, 298.15 K, some bonds left out, from a machine-learned potential, ±0.6 kcal/mol)**

COC(=O)CNC(=O)c1cccc(Br)c1

bond: radicals formed, bond dissociation enthalpy (kcal/mol)
C-O: [CH3] + [O]C(=O)CNC(=O)c1cccc(Br)c1, 90.5
C-O: C[O] + O=[C]CNC(=O)c1cccc(Br)c1, 102.6
C-C: CO[C]=O + [CH2]NC(=O)c1cccc(Br)c1, 87.3
C-N: [CH2]C(=O)OC + [NH]C(=O)c1cccc(Br)c1, 91.5
C-N: COC(=O)C[NH] + O=[C]c1cccc(Br)c1, 97.4
C-C: COC(=O)CN[C]=O + Brc1c[c]ccc1, 101.7
C-Br: COC(=O)CNC(=O)c1c[c]ccc1 + [Br], 81.8
C-H: [CH2]OC(=O)CNC(=O)c1cccc(Br)c1 + [H], 100.0
C-H: COC(=O)[CH]NC(=O)c1cccc(Br)c1 + [H], 84.3
N-H: COC(=O)C[N]C(=O)c1cccc(Br)c1 + [H], 109.0
C-H: COC(=O)CNC(=O)c1[c]ccc(Br)c1 + [H], 111.9
C-H: COC(=O)CNC(=O)c1c[c]cc(Br)c1 + [H], 112.9
C-H: COC(=O)CNC(=O)c1cc[c]c(Br)c1 + [H], 114.2
C-H: COC(=O)CNC(=O)c1[c]c(Br)ccc1 + [H], 112.5

O=C(O)C1CC(Cc2ccccc2)CO1

C-O: O=[C]C1CC(Cc2ccccc2)CO1 + [OH], 110.3
C-C: O=[C]O + [CH]1CC(Cc2ccccc2)CO1, 87.7
C-C: O=C(O)C1C[CH]CO1 + [CH2]c1ccccc1, 77.7
C-C: [CH2]C1COC(C(=O)O)C1 + [c]1ccccc1, 103.6
O-H: [O]C(=O)C1CC(Cc2ccccc2)CO1 + [H], 111.5
C-H: O=C(O)[C]1CC(Cc2ccccc2)CO1 + [H], 85.3
C-H: O=C(O)C1[CH]C(Cc2ccccc2)CO1 + [H], 100.3
C-H: O=C(O)C1C[C](Cc2ccccc2)CO1 + [H], 98.2
C-H: O=C(O)C1CC([CH]c2ccccc2)CO1 + [H], 89.5
C-H: O=C(O)C1CC(Cc2[c]cccc2)CO1 + [H], 113.0
C-H: O=C(O)C1CC(Cc2c[c]ccc2)CO1 + [H], 112.8
C-H: O=C(O)C1CC(Cc2cc[c]cc2)CO1 + [H], 113.5
C-H: O=C(O)C1CC(Cc2ccccc2)[CH]O1 + [H], 96.2

CC(C)C1CC(=O)N(C(N)=O)C1

C-C: [CH3] + C[CH]C1CC(=O)N(C(N)=O)C1, 89.0
C-C: C[CH]C + NC(=O)N1C[CH]CC1=O, 86.7
C-N: CC(C)C1C[N]C(=O)C1 + N[C]=O, 104.0
C-N: CC(C)C1CC(=O)N([C]=O)C1 + [NH2], 105.4
C-H: [CH2]C(C)C1CC(=O)N(C(N)=O)C1 + [H], 102.1
C-H: C[C](C)C1CC(=O)N(C(N)=O)C1 + [H], 97.8
C-H: CC(C)[C]1CC(=O)N(C(N)=O)C1 + [H], 97.1
C-H: CC(C)C1[CH]C(=O)N(C(N)=O)C1 + [H], 94.8
N-H: CC(C)C1CC(=O)N(C([NH])=O)C1 + [H], 115.6
C-H: CC(C)C1[CH]N(C(N)=O)C(=O)C1 + [H], 95.4

Clc1ccc(-c2cc[nH]n2)cc1

C-Cl: [Cl] + [c]1ccc(-c2cc[nH]n2)cc1, 97.4
C-C: Clc1cc[c]cc1 + [c]1cc[nH]n1, 125.1
C-H: Clc1[c]cc(-c2cc[nH]n2)cc1 + [H], 114.3
C-H: Clc1c[c]c(-c2cc[nH]n2)cc1 + [H], 112.6
C-H: Clc1ccc(-c2[c]c[nH]n2)cc1 + [H], 120.2
C-H: Clc1ccc(-c2c[c][nH]n2)cc1 + [H], 119.7
N-H: Clc1ccc(C2=N[N]C=C2)cc1 + [H], 101.5

C=CC(COC)CC(C=C)C1CC1

C-C: [CH]=C + C=CC(C[CH]COC)C1CC1, 99.8
C-C: C=C[CH]CC(C=C)C1CC1 + [CH2]OC, 71.7
C-O: [CH2]C(C=C)CC(C=C)C1CC1 + C[O], 86.6
C-O: C=CC(C[O])CC(C=C)C1CC1 + [CH3], 82.9
C-C: C=C[CH]COC + [CH2]C(C=C)C1CC1, 76.2
C-C: [CH2]C(C=C)COC + C=C[CH]C1CC1, 73.5
C-C: C=CC(C[CH]C1CC1)COC + [CH]=C, 97.3
C-C: C=C[CH]CC(C=C)COC + [CH]1CC1, 83.8
C-H: [CH]=CC(COC)CC(C=C)C1CC1 + [H], 111.2
C-H: C=[C]C(COC)CC(C=C)C1CC1 + [H], 108.0
C-H: C=C[C](COC)CC(C=C)C1CC1 + [H], 84.7
C-H: C=CC([CH]OC)CC(C=C)C1CC1 + [H], 94.8
C-H: [CH2]OCC(C=C)CC(C=C)C1CC1 + [H], 96.3
C-H: C=CC([CH]C(C=C)C1CC1)COC + [H], 99.3
C-H: C=C[C](CC(C=C)COC)C1CC1 + [H], 83.4
C-H: C=[C]C(CC(C=C)COC)C1CC1 + [H], 107.9
C-H: [CH]=CC(CC(C=C)COC)C1CC1 + [H], 110.8
C-H: C=CC(COC)CC(C=C)[C]1CC1 + [H], 106.8
C-H: C=CC(COC)CC(C=C)C1[CH]C1 + [H], 108.6

CC(=O)OCCC(C)C(F)(F)F

C-C: [CH3] + CC(CCO[C]=O)C(F)(F)F, 94.6
C-O: C[C]=O + CC(CC[O])C(F)(F)F, 100.2
C-O: CC([O])=O + [CH2]CC(C)C(F)(F)F, 89.0
C-C: [CH2]OC(C)=O + [CH2]C(C)C(F)(F)F, 90.0
C-C: [CH2]COC(C)=O + C[CH]C(F)(F)F, 91.0
C-C: CC(=O)OCC[CH]C(F)(F)F + [CH3], 91.4
C-C: C[CH]CCOC(C)=O + F[C](F)F, 100.1
C-F: CC(=O)OCCC(C)[C](F)F + [F], 127.9
C-H: [CH2]C(=O)OCCC(C)C(F)(F)F + [H], 98.8
C-H: CC(=O)O[CH]CC(C)C(F)(F)F + [H], 97.8
C-H: CC(=O)OC[CH]C(C)C(F)(F)F + [H], 101.0
C-H: C[C](CCOC(C)=O)C(F)(F)F + [H], 99.2
C-H: [CH2]C(CCOC(C)=O)C(F)(F)F + [H], 102.8

O=P(O)(O)Oc1cccc(CO)c1

O-P: O=[P](O)Oc1cccc(CO)c1 + [OH], 123.2
O-P: O=[P](O)O + [O]c1cccc(CO)c1, 91.2
C-O: [O]P(=O)(O)O + OCc1c[c]ccc1, 106.5
C-C: O=P(O)(O)Oc1c[c]ccc1 + [CH2]O, 99.4
C-O: [CH2]c1cccc(OP(=O)(O)O)c1 + [OH], 81.4
O-H: [O]P(=O)(O)Oc1cccc(CO)c1 + [H], 115.5
C-H: O=P(O)(O)Oc1[c]ccc(CO)c1 + [H], 115.4
C-H: O=P(O)(O)Oc1c[c]cc(CO)c1 + [H], 112.8
C-H: O=P(O)(O)Oc1cc[c]c(CO)c1 + [H], 114.3
C-H: O=P(O)(O)Oc1cccc([CH]O)c1 + [H], 82.9
O-H: [O]Cc1cccc(OP(=O)(O)O)c1 + [H], 104.9
C-H: O=P(O)(O)Oc1[c]c(CO)ccc1 + [H], 114.8

COC(O)C=CC=O

C-O: [CH3] + [O]C(O)C=CC=O, 85.1
C-O: C[O] + O=CC=C[CH]O, 61.7
C-O: CO[CH]C=CC=O + [OH], 79.4
C-C: CO[CH]O + [CH]=CC=O, 99.8
C-C: [CH]=CC(O)OC + [CH]=O, 97.5
C-H: [CH2]OC(O)C=CC=O + [H], 97.6
O-H: COC([O])C=CC=O + [H], 107.2
C-H: COC(O)[C]=CC=O + [H], 110.6
C-H: COC(O)C=[C]C=O + [H], 109.6
C-H: COC(O)C=C[C]=O + [H], 90.6